# Computed geometry and vibrations of O=C(O)[C@@H]1COC(=O)[C@@H]1c1ccccc1, C11H10O4 (gas phase, Å, at the energy minimum)

25
O=C(O)[C@@H]1COC(=O)[C@@H]1c1ccccc1
O 0.920 -2.717 -0.293
H 0.058 2.152 -0.018
C -0.377 1.751 2.039
H 2.217 0.354 -2.799
C -1.250 -0.738 1.178
C -0.873 0.837 2.960
O 2.429 -1.106 0.106
H -1.716 -1.118 3.235
O -1.786 1.514 -2.445
O 0.442 1.348 -2.568
H -0.924 1.097 4.008
C -1.315 -0.407 2.526
C 1.473 0.510 -2.024
H 1.406 -3.117 0.439
H 0.647 -1.440 -2.451
C -0.635 -0.246 -1.201
C 1.480 -1.511 -0.509
H -0.044 2.726 2.367
H 1.934 1.004 -1.170
C -0.743 0.170 0.249
C -0.780 0.955 -2.129
C -0.313 1.421 0.690
H -1.417 -0.964 -1.431
H -1.596 -1.706 0.841
C 0.762 -0.768 -1.600

Frequencies (harmonic, cm-1): 37, 54, 74, 76, 137, 159, 184, 247, 273, 318, 410, 417, 461, 502, 558, 568, 626, 629, 666, 696, 711, 717, 754, 790, 834, 860, 891, 916, 936, 990, 1009, 1014, 1020, 1048, 1057, 1078, 1106, 1108, 1175, 1180, 1186, 1209, 1213, 1232, 1262, 1275, 1311, 1325, 1347, 1374, 1394, 1438, 1490, 1534, 1535, 1633, 1654, 1819, 1854, 3077, 3088, 3120, 3152, 3172, 3180, 3191, 3200, 3211, 3766
Zero-point energy: 5.302 eV
Entropy at 298.15 K (vibrations below 60 cm^-1 counted as 60): 467.1 J/(mol K)
Rotational constants (GHz): 0.782, 0.604, 0.435